**Computed reaction enthalpies from bond strengths (gas phase, 298.15 K, bond dissociation enthalpies in kJ/mol, ±2 kJ/mol)**

CC(C)(C)c1ccno1 + CCl (chloromethane) → C (methane) + CC(C)(C)c1oncc1Cl: ΔH 1.3 kJ/mol
  broken: H-C in CC(C)(C)c1ccno1 506.6, C-Cl in CCl (chloromethane) 349.7
  formed: H-C in C (methane) 438.0, C-Cl in CC(C)(C)c1oncc1Cl 417.0